Geometry (calculated, isolated molecules, Å, at the energy minimum)

29
C9H15F3OSi
H 0.3905 -2.9644 -1.3735
F -3.0404 2.8408 1.8269
C 0.7707 -1.0889 2.1536
H 0.8156 -1.9907 2.7658
F -4.0746 3.6087 0.1135
F -4.5306 1.6337 0.8443
C -3.5545 2.4980 0.6446
H -1.6936 3.7761 -0.4113
H -1.0505 0.0700 -0.7629
C 1.1724 0.1378 -0.5870
C 0.0957 -2.6937 -0.3587
Si 1.2665 -1.4430 0.3889
C -0.1919 0.6865 -0.9892
H 1.8813 0.9139 -0.3147
C 3.0105 -2.1094 0.3377
H -0.2483 -0.7021 2.2000
H 1.2203 0.8950 -2.6825
H 3.0847 -3.0499 0.8859
H 3.7127 -1.4070 0.7888
H 0.0982 -3.6078 0.2375
H 1.4285 -0.3457 2.6065
H -0.9320 -2.3292 -0.3920
O -2.6467 1.9224 -0.1603
H 0.3944 2.7958 -1.1583
H 0.4940 -0.7657 -2.5152
H 3.3336 -2.2928 -0.6877
C -0.4174 2.1334 -0.8860
C 0.7527 0.1671 -2.0352
C -1.5417 2.7108 -0.4796

Structure: C[Si](C)(C)[C@H]1C[C@@H]1/C=C\OC(F)(F)F

34
C13H19NSi
H -2.6108 -1.5739 -3.3425
H 0.3125 -0.5350 -3.7968
C -0.6367 -1.4779 -0.7954
C 0.0228 0.3386 -3.2107
H -3.5587 -0.9569 -1.9904
C 2.2449 1.2378 3.0923
H -0.4093 1.0671 -3.8995
C 1.4520 0.6946 2.0785
H 1.0221 -2.2434 -2.0725
H 2.1647 -0.3084 -1.1548
H 2.7938 1.2455 0.4742
H -0.7050 1.7692 -0.3587
H 2.3381 1.7834 5.1654
C -0.2856 0.5405 3.7323
C 0.4773 -2.4323 -1.1568
H -2.3416 1.1736 -0.0792
C 0.6910 -1.4657 -0.0338
H -1.4336 -1.9422 -0.2206
C -1.6070 1.4044 -0.8528
C 1.7253 1.3771 4.3711
H 3.2628 1.5402 2.8864
H 0.9241 0.7811 -2.7874
H -0.5445 -0.0334 1.6859
H 0.3554 -3.4762 -0.9102
H -1.3000 0.2830 4.0096
Si -1.2349 -0.0981 -1.8982
C 2.0020 0.5494 0.7262
C 1.6550 -0.3596 -0.1991
N 0.4783 1.0363 4.7091
C -2.8001 -0.6920 -2.7287
H 0.6351 -1.8739 0.9666
H -2.0111 2.2157 -1.4607
H -3.2209 0.0809 -3.3735
C 0.1428 0.3505 2.4248

Structure: C[Si](C)(C)[C@H]1C[C@H]1/C=C\c1ccncc1

34
C13H19NSi
H 2.5850 3.3758 2.4748
H -2.7418 -2.3051 1.2789
C 0.7202 1.1507 1.0408
H 3.3778 1.8370 2.8085
H 4.4010 0.8427 -0.4777
C -3.4270 -4.1549 -1.9531
H -4.0667 -4.3677 1.2117
C 3.2026 2.5896 2.0384
C 2.1208 3.1627 -0.7571
C -2.3784 -2.2834 -0.8568
H -1.2733 1.8282 1.7729
N -3.9280 -4.6496 -0.8201
C -0.3538 0.8921 -0.0107
C -2.6615 -2.9978 -2.0214
H -0.4599 3.0072 0.6496
C -1.5692 -1.0655 -0.9329
H 4.1671 3.0277 1.7769
H -3.6492 -4.7120 -2.8544
H -0.1277 1.2004 -1.0240
C -2.9053 -2.7984 0.3315
H -1.4430 -0.6072 1.1177
C -1.1703 -0.3206 0.1064
H 2.9464 -0.0026 -1.0103
C -0.5321 1.9886 1.0031
H 3.6056 -0.3076 0.5951
C -3.6564 -3.9621 0.2958
C 3.4295 0.4676 -0.1523
H 0.7324 0.4045 1.8295
Si 2.3736 1.8417 0.5416
H 3.0867 3.5636 -1.0692
H -2.2862 -2.6551 -2.9763
H -1.2732 -0.7621 -1.9318
H 1.6254 2.7754 -1.6485
H 1.5289 3.9963 -0.3769

Structure: C[Si](C)(C)[C@H]1C[C@@H]1/C=C/c1ccncc1

34
C13H19NSi
H -1.0313 -1.1299 2.1217
H 3.3079 0.0563 2.1450
C -0.9482 -1.2450 1.0450
H -1.5584 -1.5407 -2.1152
H -1.7995 1.8475 0.4710
H -4.1669 -1.6130 1.3149
N 3.1278 2.7831 -1.8586
H -3.6904 -2.6110 -0.0570
C 2.7199 0.9622 0.2630
C 1.6530 1.6180 -0.3553
Si -2.3381 -0.5390 0.0300
C -0.2152 -2.4923 0.6189
H -4.7073 -1.1919 -0.3094
C 1.9069 2.5023 -1.3956
H 5.1350 2.4064 -1.6269
C 4.1475 2.1681 -1.2525
H -3.4874 1.6560 0.0017
C 3.9987 1.2723 -0.2028
H 4.8700 0.8115 0.2425
C -2.6792 1.2121 0.5853
H -1.0045 0.1278 -1.9648
C -1.8426 -0.5444 -1.7725
C 0.4926 -1.1716 0.5414
C 1.5625 -0.8848 1.5072
H 0.6393 1.4647 -0.0137
C 2.5448 0.0198 1.3771
H -2.6787 -0.2125 -2.3905
H 1.0864 3.0176 -1.8790
H -0.4942 -2.9605 -0.3150
H 0.1012 -3.1792 1.3912
H -2.9740 1.2407 1.6354
H 1.5599 -1.4987 2.4027
C -3.8676 -1.5842 0.2663
H 0.6304 -0.7674 -0.4513

Structure: C[Si](C)(C)[C@H]1C[C@@H]1/C=C\c1ccncc1